**Computed proton affinities (gas phase, 298.15 K, ±0.5 kcal/mol)**

**CC(C)C1CCN(N(C)C)CC1**

ion formed: atom, proton affinity (kcal/mol)
CC(C)C1CC[NH+](N(C)C)CC1: N, 232.3
CC(C)C1CCN([NH+](C)C)CC1: N, 229.9

**CC(C)C1CCN(N)CC1**

CC(C)C1CC[NH+](N)CC1: N, 228.2
CC(C)C1CCN([NH3+])CC1: N, 218.3

**CC(C)C1CCN(S)CC1**

CC(C)C1CC[NH+](S)CC1: N, 219.1
CC(C)C1CCN([SH2+])CC1: S, 194.6

**CC(C)C1CCN(c2ccccc2)CC1**

CC(C)C1CC[NH+](c2ccccc2)CC1: N, 231.8

**CC(C)C1CCNCC1**

CC(C)C1CC[NH2+]CC1: N, 229.4

**CC(C)N1CCC(Br)CC1**

CC(C)[NH+]1CCC(Br)CC1: N, 232.5